**Conformers (calculated, isolated molecules, atoms numbered as in the SMILES, hydrogens last, ±0.1 kcal/mol)**

**Nc1ccc(/C=C/CC2CCC2)cc1**

{"conformer": "1", "shape": "H15-N1-C2-C3 -28°; C4-C5-C6-C7 4°; C6-C7-C8-C9 114°; C7-C8-C9-C10 -68°", "energy_above_the_lowest_kcal_per_mol": 0.00}
{"conformer": "2", "shape": "H15-N1-C2-C3 -156°; C4-C5-C6-C7 173°; C6-C7-C8-C9 113°; C7-C8-C9-C10 -172°", "energy_above_the_lowest_kcal_per_mol": 0.02}
{"conformer": "3", "shape": "H15-N1-C2-C3 26°; C4-C5-C6-C7 173°; C6-C7-C8-C9 -119°; C7-C8-C9-C10 -170°", "energy_above_the_lowest_kcal_per_mol": 0.16}
{"conformer": "4", "shape": "H15-N1-C2-C3 -156°; C4-C5-C6-C7 170°; C6-C7-C8-C9 2°; C7-C8-C9-C10 177°", "energy_above_the_lowest_kcal_per_mol": 0.62}
{"conformer": "5", "shape": "H15-N1-C2-C3 -155°; C4-C5-C6-C7 -166°; C6-C7-C8-C9 -108°; C7-C8-C9-C10 57°", "energy_above_the_lowest_kcal_per_mol": 0.77}

**Nc1ccc(/C=C\CC2CCC2)cc1**

{"conformer": "1", "shape": "H15-N1-C2-C3 -27°; C4-C5-C6-C7 144°; C6-C7-C8-C9 -132°; C7-C8-C9-C10 68°", "energy_above_the_lowest_kcal_per_mol": 0.00}
{"conformer": "2", "shape": "H15-N1-C2-C3 -156°; C4-C5-C6-C7 -42°; C6-C7-C8-C9 -123°; C7-C8-C9-C10 173°", "energy_above_the_lowest_kcal_per_mol": 0.01}
{"conformer": "3", "shape": "H15-N1-C2-C3 156°; C4-C5-C6-C7 -43°; C6-C7-C8-C9 -123°; C7-C8-C9-C10 173°", "energy_above_the_lowest_kcal_per_mol": 0.04}
{"conformer": "4", "shape": "H15-N1-C2-C3 -156°; C4-C5-C6-C7 142°; C6-C7-C8-C9 109°; C7-C8-C9-C10 171°", "energy_above_the_lowest_kcal_per_mol": 0.05}
{"conformer": "5", "shape": "H15-N1-C2-C3 -156°; C4-C5-C6-C7 -143°; C6-C7-C8-C9 136°; C7-C8-C9-C10 171°", "energy_above_the_lowest_kcal_per_mol": 0.14}

**Nc1ccc(/C=C/Cc2ccc(F)cc2)cc1**

{"conformer": "1", "shape": "H18-N1-C2-C3 28°; C4-C5-C6-C7 0°; C6-C7-C8-C9 119°; C7-C8-C9-C10 130°", "energy_above_the_lowest_kcal_per_mol": 0.00}
{"conformer": "2", "shape": "H18-N1-C2-C3 27°; C4-C5-C6-C7 7°; C6-C7-C8-C9 121°; C7-C8-C9-C10 122°", "energy_above_the_lowest_kcal_per_mol": 0.03}
{"conformer": "3", "shape": "H18-N1-C2-C3 -156°; C4-C5-C6-C7 176°; C6-C7-C8-C9 -117°; C7-C8-C9-C10 58°", "energy_above_the_lowest_kcal_per_mol": 0.03}
{"conformer": "4", "shape": "H18-N1-C2-C3 -157°; C4-C5-C6-C7 -9°; C6-C7-C8-C9 0°; C7-C8-C9-C10 90°", "energy_above_the_lowest_kcal_per_mol": 0.12}